# Electron affinities of radicals (calculated, isolated molecules, 298.15 K, from a machine-learned potential, ±0.6 kcal/mol)

| radical | anion | electron affinity (kcal/mol) |
| --- | --- | --- |
| [O]CCN=CC=COc1ccccc1 | [O-]CCN=CC=COc1ccccc1 | 50.1 |
| C=C[N]Nc1nn[nH]n1 | C=C[N-]Nc1nn[nH]n1 | 33.7 |
| C=CN[N]c1nn[nH]n1 | C=CN[N-]c1nn[nH]n1 | 35.6 |
| C=CNNC1=N[N]N=N1 | C=CNNc1nn[n-]n1 | 79.3 |
| BrC1=C[N]C(c2ccccc2)=N1 | Brc1c[n-]c(-c2ccccc2)n1 | 67.4 |
| [CH2]S(=O)COC(=O)C=Cc1ccccc1 | [CH2-]S(=O)COC(=O)C=Cc1ccccc1 | 48.7 |
| CS(=O)[CH]OC(=O)C=Cc1ccccc1 | CS(=O)[CH-]OC(=O)C=Cc1ccccc1 | 46.6 |
| [CH2]S(=O)(=O)C=CSC(C=C)Cc1ccccc1 | C=CC(Cc1ccccc1)SC=CS([CH2-])(=O)=O | 56.8 |
| O=C(OC(F)(F)F)c1nnc(Cl)c2c([S])nsc12 | O=C(OC(F)(F)F)c1nnc(Cl)c2c([S-])nsc12 | 83.3 |